Computed enthalpies of isomers (isolated molecules, 298.15 K)

C8H10 (±0.18 kcal/mol):

{"isomer": "C=C(C#CC)/C=C\\C", "enthalpy_above_the_lowest_of_these_kcal_per_mol": 3.8}
{"isomer": "C=C(C#CC)/C=C/C", "enthalpy_above_the_lowest_of_these_kcal_per_mol": 0.0}

C6H8BrF3O (±0.2 kcal/mol):

{"isomer": "FC(F)(F)[C@H]1CCC[C@@H](Br)O1", "enthalpy_above_the_lowest_of_these_kcal_per_mol": 3.8}
{"isomer": "FC(F)(F)[C@H]1CCC[C@H](Br)O1", "enthalpy_above_the_lowest_of_these_kcal_per_mol": 0.0}

C8H17N5O2Si (±0.7 kcal/mol):

{"isomer": "CC[Si](C)(C)n1nnc(O[C@H](C)/C=N\\O)n1", "enthalpy_above_the_lowest_of_these_kcal_per_mol": 36.8}
{"isomer": "COC(=O)c1nnn(CN(C)[Si](C)(C)C)n1", "enthalpy_above_the_lowest_of_these_kcal_per_mol": 0.0}

C6H6F3NO3 (±0.2 kcal/mol):

{"isomer": "O=[N+]([O-])/C(=C\\OC(F)(F)F)C1CC1", "enthalpy_above_the_lowest_of_these_kcal_per_mol": 3.3}
{"isomer": "O=[N+]([O-])/C(=C/OC(F)(F)F)C1CC1", "enthalpy_above_the_lowest_of_these_kcal_per_mol": 0.0}

C7H10ClNO2 (±0.2 kcal/mol):

{"isomer": "C=C[C@H](O/C=C\\CCl)C(N)=O", "enthalpy_above_the_lowest_of_these_kcal_per_mol": 0.0}
{"isomer": "C=C[C@H](O/C=C/CCl)C(N)=O", "enthalpy_above_the_lowest_of_these_kcal_per_mol": 0.0}

C11H18 (±0.2 kcal/mol):

{"isomer": "C=CC/C(=C\\C(C)C)C1CC1", "enthalpy_above_the_lowest_of_these_kcal_per_mol": 0.0}
{"isomer": "C=CC/C(=C/C(C)C)C1CC1", "enthalpy_above_the_lowest_of_these_kcal_per_mol": 0.0}